**Isomers, computed (gas phase, 298.15 K)**

**C8H9NO (±0.2 kcal/mol)**

| isomer | relative enthalpy (kcal/mol) |
| --- | --- |
| N#C/C=C/[C@@H](C=O)C1CC1 | 1.2 |
| N#C/C=C\[C@@H](C=O)C1CC1 | 0.0 |

**C4H8F3O4P (±0.5 kcal/mol)**

| isomer | relative enthalpy (kcal/mol) |
| --- | --- |
| COP(OC)OCOC(F)(F)F | 43.3 |
| COP(=O)(OC)OCC(F)(F)F | 0.0 |

**C6H13NS (±0.18 kcal/mol)**

| isomer | relative enthalpy (kcal/mol) |
| --- | --- |
| NC[C@@H]1CCC[C@H]1S | 0.3 |
| NC[C@@H]1CCC[C@@H]1S | 0.0 |

**C6H8O3 (±0.4 kcal/mol)**

| isomer | relative enthalpy (kcal/mol) |
| --- | --- |
| CC(=O)[C@@H]1O[C@H]1[C@H]1CO1 | 49.2 |
| O=C(O)[C@@H]1O[C@H]1C1CC1 | 26.2 |
| C=CCOC(=O)CC=O | 10.4 |
| C=C(O)/C=C/CC(=O)O | 0.0 |

**C4HClN2O (±0.4 kcal/mol)**

| isomer | relative enthalpy (kcal/mol) |
| --- | --- |
| C#Cc1noc(Cl)n1 | 50.5 |
| N#Cc1cc(Cl)no1 | 25.3 |
| N#Cc1nc(Cl)co1 | 3.2 |
| N#Cc1coc(Cl)n1 | 0.0 |

**C15H23N5O (±0.9 kcal/mol)**

| isomer | relative enthalpy (kcal/mol) |
| --- | --- |
| C#Cc1cncnc1N(C)C[C@@H](O)[C@@H]1CCCC[C@@H]1NN | 31.8 |
| CCCC(=O)N[C@@]1(C(C)C)C[C@H]2Nc3c(C)nnnc3[C@H]21 | 0.0 |